**Conformers (computed, gas phase, atoms numbered as in the SMILES, hydrogens last, from a machine-learned potential, ±0.004 eV)**

**OCC[C@H]1C[C@@H](F)C[C@@H]1OCc1cccnc1**

{"conformer": "1", "shape": "H18-O1-C2-C3 176°; O1-C2-C3-C4 59°; C2-C3-C4-C5 63°; C8-C9-O10-C11 85°; C9-O10-C11-C12 72°", "relative_energy_ev": 0.000}
{"conformer": "2", "shape": "H18-O1-C2-C3 -57°; O1-C2-C3-C4 -176°; C2-C3-C4-C5 70°; C8-C9-O10-C11 91°; C9-O10-C11-C12 74°", "relative_energy_ev": 0.010}
{"conformer": "3", "shape": "H18-O1-C2-C3 -178°; O1-C2-C3-C4 -62°; C2-C3-C4-C5 75°; C8-C9-O10-C11 75°; C9-O10-C11-C12 179°", "relative_energy_ev": 0.016}
{"conformer": "4", "shape": "H18-O1-C2-C3 -61°; O1-C2-C3-C4 -176°; C2-C3-C4-C5 -180°; C8-C9-O10-C11 72°; C9-O10-C11-C12 171°", "relative_energy_ev": 0.017}
{"conformer": "5", "shape": "H18-O1-C2-C3 168°; O1-C2-C3-C4 -66°; C2-C3-C4-C5 171°; C8-C9-O10-C11 75°; C9-O10-C11-C12 73°", "relative_energy_ev": 0.022}

**OCC[C@H]1C[C@H](F)O[C@H]2c3c[nH]cc3C[C@H]12**

{"conformer": "1", "shape": "H17-O1-C2-C3 178°; O1-C2-C3-C4 58°; C2-C3-C4-C5 60°; C3 on C4 equatorial; F7 on C6 axial; C10 on C9 equatorial; C15 on C16 equatorial", "relative_energy_ev": 0.000}
{"conformer": "2", "shape": "H17-O1-C2-C3 179°; O1-C2-C3-C4 175°; C2-C3-C4-C5 64°; C3 on C4 equatorial; F7 on C6 axial; C10 on C9 equatorial; C15 on C16 equatorial", "relative_energy_ev": 0.016}
{"conformer": "3", "shape": "H17-O1-C2-C3 -178°; O1-C2-C3-C4 -76°; C2-C3-C4-C5 64°; C3 on C4 equatorial; F7 on C6 axial; C10 on C9 equatorial; C15 on C16 equatorial", "relative_energy_ev": 0.026}
{"conformer": "4", "shape": "H17-O1-C2-C3 -179°; O1-C2-C3-C4 -177°; C2-C3-C4-C5 162°; C3 on C4 equatorial; F7 on C6 axial; C10 on C9 equatorial; C15 on C16 equatorial", "relative_energy_ev": 0.036}
{"conformer": "5", "shape": "H17-O1-C2-C3 61°; O1-C2-C3-C4 -179°; C2-C3-C4-C5 163°; C3 on C4 equatorial; F7 on C6 axial; C10 on C9 equatorial; C15 on C16 equatorial", "relative_energy_ev": 0.037}

**OCC[C@H]1C[C@H](F)O[C@@H]2c3c[nH]cc3C[C@@H]12**

{"conformer": "1", "shape": "H17-O1-C2-C3 63°; O1-C2-C3-C4 55°; C2-C3-C4-C5 56°", "relative_energy_ev": 0.000}
{"conformer": "2", "shape": "H17-O1-C2-C3 -180°; O1-C2-C3-C4 176°; C2-C3-C4-C5 60°", "relative_energy_ev": 0.008}
{"conformer": "3", "shape": "H17-O1-C2-C3 176°; O1-C2-C3-C4 -67°; C2-C3-C4-C5 155°", "relative_energy_ev": 0.024}
{"conformer": "4", "shape": "H17-O1-C2-C3 61°; O1-C2-C3-C4 173°; C2-C3-C4-C5 155°", "relative_energy_ev": 0.033}
{"conformer": "5", "shape": "H17-O1-C2-C3 -64°; O1-C2-C3-C4 -180°; C2-C3-C4-C5 155°", "relative_energy_ev": 0.037}

**OCC[C@H]1C[C@@H](F)O[C@H]2c3c[nH]cc3C[C@H]12**

{"conformer": "1", "shape": "H17-O1-C2-C3 178°; O1-C2-C3-C4 56°; C2-C3-C4-C5 59°; C3 on C4 equatorial; F7 on C6 equatorial; C10 on C9 equatorial; C15 on C16 equatorial", "relative_energy_ev": 0.000}
{"conformer": "2", "shape": "H17-O1-C2-C3 65°; O1-C2-C3-C4 56°; C2-C3-C4-C5 61°; C3 on C4 equatorial; F7 on C6 equatorial; C10 on C9 equatorial; C15 on C16 equatorial", "relative_energy_ev": 0.017}
{"conformer": "3", "shape": "H17-O1-C2-C3 -178°; O1-C2-C3-C4 -59°; C2-C3-C4-C5 165°; C3 on C4 equatorial; F7 on C6 equatorial; C10 on C9 equatorial; C15 on C16 equatorial", "relative_energy_ev": 0.031}
{"conformer": "4", "shape": "H17-O1-C2-C3 177°; O1-C2-C3-C4 174°; C2-C3-C4-C5 63°; C3 on C4 equatorial; F7 on C6 equatorial; C10 on C9 equatorial; C15 on C16 equatorial", "relative_energy_ev": 0.038}
{"conformer": "5", "shape": "H17-O1-C2-C3 64°; O1-C2-C3-C4 172°; C2-C3-C4-C5 63°; C3 on C4 equatorial; F7 on C6 equatorial; C10 on C9 equatorial; C15 on C16 equatorial", "relative_energy_ev": 0.046}